**Computed heats of reaction (isolated molecules, 298.15 K, from a machine-learned potential, ±3 kJ/mol)**

| reaction | type | reaction enthalpy (kJ/mol) | ΔG (kJ/mol) |
| --- | --- | --- | --- |
| O=Cc1nc(C2CC2)c[nH]1 + CO (methanol) → COC(O)c1nc(C2CC2)c[nH]1 | addition of methanol to the carbonyl group | -34 | 18 |
| O=Cc1nc(C2CC2)c[nH]1 + C (methane) → C=O (formaldehyde) + Cc1nc(C2CC2)c[nH]1 | exchange of groups with methane | 63 | 54 |
| O=Cc1nc(Cl)c[nH]1 + C#N (hydrogen cyanide) → N#CC(O)c1nc(Cl)c[nH]1 | addition of hydrogen cyanide to the carbonyl group | -33 | 12 |
| O=Cc1nc(Cl)c[nH]1 + CO (methanol) → COC(O)c1nc(Cl)c[nH]1 | addition of methanol to the carbonyl group | -37 | 15 |
| O=Cc1nc(O)c[nH]1 + C#N (hydrogen cyanide) → N#CC(O)c1nc(O)c[nH]1 | addition of hydrogen cyanide to the carbonyl group | -30 | 14 |
| O=Cc1nc(O)c[nH]1 + C (methane) → C=O (formaldehyde) + Cc1nc(O)c[nH]1 | exchange of groups with methane | 54 | 45 |
| O=Cc1nc(S)c[nH]1 + ClCl (chlorine) → O=Cc1nc(S)c(Cl)[nH]1 + Cl (hydrogen chloride) | chlorination of the aromatic ring | -107 | -104 |